Bond strengths, calculated (isolated molecules, 298.15 K, some bonds left out, machine-learned potential, ±2 kJ/mol)

C#Cc1n[nH]nc1OC

{"bond": "C-C", "radicals_formed": "[C]#C + COc1[c]n[nH]n1", "bond_dissociation_enthalpy_kj_per_mol": 612.5}
{"bond": "C-H", "radicals_formed": "[C]#Cc1n[nH]nc1OC + [H]", "bond_dissociation_enthalpy_kj_per_mol": 545.5}
{"bond": "C-O", "radicals_formed": "C#Cc1[c]n[nH]n1 + C[O]", "bond_dissociation_enthalpy_kj_per_mol": 458.7}
{"bond": "C-H", "radicals_formed": "C#Cc1n[nH]nc1O[CH2] + [H]", "bond_dissociation_enthalpy_kj_per_mol": 414.9}
{"bond": "N-H", "radicals_formed": "C#CC1=N[N]N=C1OC + [H]", "bond_dissociation_enthalpy_kj_per_mol": 409.6}
{"bond": "C-O", "radicals_formed": "C#Cc1n[nH]nc1[O] + [CH3]", "bond_dissociation_enthalpy_kj_per_mol": 277.7}

C#Cc1nc(Br)n[nH]1

{"bond": "C-C", "radicals_formed": "[C]#C + Brc1n[c][nH]n1", "bond_dissociation_enthalpy_kj_per_mol": 601.2}
{"bond": "C-H", "radicals_formed": "[C]#Cc1nc(Br)n[nH]1 + [H]", "bond_dissociation_enthalpy_kj_per_mol": 555.1}
{"bond": "N-H", "radicals_formed": "C#CC1=NC(Br)=N[N]1 + [H]", "bond_dissociation_enthalpy_kj_per_mol": 425.8}
{"bond": "C-Br", "radicals_formed": "C#Cc1n[c]n[nH]1 + [Br]", "bond_dissociation_enthalpy_kj_per_mol": 354.4}

C#Cc1nc(C)ncc1C(=O)[Si](C)(C)CC#N

{"bond": "C-H", "radicals_formed": "[C]#Cc1nc(C)ncc1C(=O)[Si](C)(C)CC#N + [H]", "bond_dissociation_enthalpy_kj_per_mol": 558.5}
{"bond": "C-C", "radicals_formed": "[C]#C + Cc1n[c]c(C(=O)[Si](C)(C)CC#N)cn1", "bond_dissociation_enthalpy_kj_per_mol": 537.1}
{"bond": "C-C", "radicals_formed": "C#Cc1nc(C)ncc1C(=O)[Si]([CH2])(C)C + [C]#N", "bond_dissociation_enthalpy_kj_per_mol": 509.2}
{"bond": "C-H", "radicals_formed": "C#Cc1nc(C)n[c]c1C(=O)[Si](C)(C)CC#N + [H]", "bond_dissociation_enthalpy_kj_per_mol": 449.8}
{"bond": "C-C", "radicals_formed": "C#Cc1n[c]ncc1C(=O)[Si](C)(C)CC#N + [CH3]", "bond_dissociation_enthalpy_kj_per_mol": 433.8}
{"bond": "C-H", "radicals_formed": "C#Cc1nc(C)ncc1C(=O)[Si]([CH2])(C)CC#N + [H]", "bond_dissociation_enthalpy_kj_per_mol": 421.8}
{"bond": "C-H", "radicals_formed": "C#Cc1nc([CH2])ncc1C(=O)[Si](C)(C)CC#N + [H]", "bond_dissociation_enthalpy_kj_per_mol": 387.5}
{"bond": "C-H", "radicals_formed": "C#Cc1nc(C)ncc1C(=O)[Si](C)(C)[CH]C#N + [H]", "bond_dissociation_enthalpy_kj_per_mol": 385.8}
{"bond": "C-Si", "radicals_formed": "C#Cc1nc(C)ncc1C(=O)[Si](C)CC#N + [CH3]", "bond_dissociation_enthalpy_kj_per_mol": 377.9}
{"bond": "C-C", "radicals_formed": "C#Cc1[c]cnc(C)n1 + C[Si](C)([C]=O)CC#N", "bond_dissociation_enthalpy_kj_per_mol": 376.2}
{"bond": "C-Si", "radicals_formed": "C#Cc1nc(C)ncc1C(=O)[Si](C)C + [CH2]C#N", "bond_dissociation_enthalpy_kj_per_mol": 349.4}
{"bond": "C-Si", "radicals_formed": "C#Cc1nc(C)ncc1[C]=O + C[Si](C)CC#N", "bond_dissociation_enthalpy_kj_per_mol": 322.7}

C#Cc1nc(CC(S)(C#N)Cc2ccnnc2O)ns1

{"bond": "C-C", "radicals_formed": "[C]#C + N#CC(S)(Cc1n[c]sn1)Cc1ccnnc1O", "bond_dissociation_enthalpy_kj_per_mol": 578.8}
{"bond": "C-H", "radicals_formed": "[C]#Cc1nc(CC(S)(C#N)Cc2ccnnc2O)ns1 + [H]", "bond_dissociation_enthalpy_kj_per_mol": 562.0}
{"bond": "C-O", "radicals_formed": "C#Cc1nc(CC(S)(C#N)Cc2[c]nncc2)ns1 + [OH]", "bond_dissociation_enthalpy_kj_per_mol": 483.7}
{"bond": "C-H", "radicals_formed": "C#Cc1nc(CC(S)(C#N)Cc2[c]cnnc2O)ns1 + [H]", "bond_dissociation_enthalpy_kj_per_mol": 469.9}
{"bond": "C-H", "radicals_formed": "C#Cc1nc(CC(S)(C#N)Cc2c[c]nnc2O)ns1 + [H]", "bond_dissociation_enthalpy_kj_per_mol": 461.2}
{"bond": "C-C", "radicals_formed": "C#Cc1nc(C[C](S)Cc2ccnnc2O)ns1 + [C]#N", "bond_dissociation_enthalpy_kj_per_mol": 450.6}
{"bond": "C-C", "radicals_formed": "C#Cc1n[c]ns1 + [CH2]C(S)(C#N)Cc1ccnnc1O", "bond_dissociation_enthalpy_kj_per_mol": 442.9}
{"bond": "C-C", "radicals_formed": "C#Cc1nc(CC([CH2])(S)C#N)ns1 + Oc1[c]ccnn1", "bond_dissociation_enthalpy_kj_per_mol": 435.8}
{"bond": "O-H", "radicals_formed": "C#Cc1nc(CC(S)(C#N)Cc2ccnnc2[O])ns1 + [H]", "bond_dissociation_enthalpy_kj_per_mol": 409.2}
{"bond": "C-H", "radicals_formed": "C#Cc1nc([CH]C(S)(C#N)Cc2ccnnc2O)ns1 + [H]", "bond_dissociation_enthalpy_kj_per_mol": 381.9}
{"bond": "C-H", "radicals_formed": "C#Cc1nc(CC(S)(C#N)[CH]c2ccnnc2O)ns1 + [H]", "bond_dissociation_enthalpy_kj_per_mol": 376.0}
{"bond": "S-H", "radicals_formed": "C#Cc1nc(CC([S])(C#N)Cc2ccnnc2O)ns1 + [H]", "bond_dissociation_enthalpy_kj_per_mol": 361.2}
{"bond": "C-C", "radicals_formed": "C#Cc1nc([CH2])ns1 + N#C[C](S)Cc1ccnnc1O", "bond_dissociation_enthalpy_kj_per_mol": 271.0}
{"bond": "C-S", "radicals_formed": "C#Cc1nc(C[C](C#N)Cc2ccnnc2O)ns1 + [SH]", "bond_dissociation_enthalpy_kj_per_mol": 260.4}
{"bond": "C-C", "radicals_formed": "C#Cc1nc(C[C](S)C#N)ns1 + [CH2]c1ccnnc1O", "bond_dissociation_enthalpy_kj_per_mol": 258.9}

C#Cc1nc(N(C)CS)n[nH]1

{"bond": "C-C", "radicals_formed": "[C]#C + CN(CS)c1n[c][nH]n1", "bond_dissociation_enthalpy_kj_per_mol": 601.5}
{"bond": "C-H", "radicals_formed": "[C]#Cc1nc(N(C)CS)n[nH]1 + [H]", "bond_dissociation_enthalpy_kj_per_mol": 538.1}
{"bond": "C-N", "radicals_formed": "C#Cc1n[c]n[nH]1 + C[N]CS", "bond_dissociation_enthalpy_kj_per_mol": 456.6}
{"bond": "C-H", "radicals_formed": "C#Cc1nc(N([CH2])CS)n[nH]1 + [H]", "bond_dissociation_enthalpy_kj_per_mol": 393.6}
{"bond": "C-H", "radicals_formed": "C#Cc1nc(N(C)[CH]S)n[nH]1 + [H]", "bond_dissociation_enthalpy_kj_per_mol": 389.2}
{"bond": "N-H", "radicals_formed": "C#CC1=NC(N(C)CS)=N[N]1 + [H]", "bond_dissociation_enthalpy_kj_per_mol": 372.1}
{"bond": "S-H", "radicals_formed": "C#Cc1nc(N(C)C[S])n[nH]1 + [H]", "bond_dissociation_enthalpy_kj_per_mol": 368.9}
{"bond": "C-N", "radicals_formed": "C#Cc1nc([N]CS)n[nH]1 + [CH3]", "bond_dissociation_enthalpy_kj_per_mol": 327.1}
{"bond": "C-N", "radicals_formed": "C#Cc1nc([N]C)n[nH]1 + [CH2]S", "bond_dissociation_enthalpy_kj_per_mol": 307.5}
{"bond": "C-S", "radicals_formed": "C#Cc1nc(N([CH2])C)n[nH]1 + [SH]", "bond_dissociation_enthalpy_kj_per_mol": 290.3}

C#Cc1nc(NC(C)(C)CC2CC([N+](=O)[O-])OCO2)cs1

{"bond": "C-C", "radicals_formed": "[C]#C + CC(C)(CC1CC([N+](=O)[O-])OCO1)Nc1cs[c]n1", "bond_dissociation_enthalpy_kj_per_mol": 573.5}
{"bond": "C-H", "radicals_formed": "[C]#Cc1nc(NC(C)(C)CC2CC([N+](=O)[O-])OCO2)cs1 + [H]", "bond_dissociation_enthalpy_kj_per_mol": 513.9}
{"bond": "C-H", "radicals_formed": "C#Cc1nc(NC(C)(C)CC2CC([N+](=O)[O-])OCO2)[c]s1 + [H]", "bond_dissociation_enthalpy_kj_per_mol": 476.7}
{"bond": "C-N", "radicals_formed": "C#Cc1n[c]cs1 + CC(C)([NH])CC1CC([N+](=O)[O-])OCO1", "bond_dissociation_enthalpy_kj_per_mol": 434.1}
{"bond": "C-H", "radicals_formed": "C#Cc1nc(NC([CH2])(C)CC2CC([N+](=O)[O-])OCO2)cs1 + [H]", "bond_dissociation_enthalpy_kj_per_mol": 422.4}
{"bond": "C-H", "radicals_formed": "C#Cc1nc(NC(C)(C)CC2CC([N+](=O)[O-])O[CH]O2)cs1 + [H]", "bond_dissociation_enthalpy_kj_per_mol": 418.1}
{"bond": "C-H", "radicals_formed": "C#Cc1nc(NC(C)(C)[CH]C2CC([N+](=O)[O-])OCO2)cs1 + [H]", "bond_dissociation_enthalpy_kj_per_mol": 416.0}
{"bond": "C-H", "radicals_formed": "C#Cc1nc(NC(C)(C)C[C]2CC([N+](=O)[O-])OCO2)cs1 + [H]", "bond_dissociation_enthalpy_kj_per_mol": 399.0}
{"bond": "C-C", "radicals_formed": "C#Cc1nc(NC([CH2])(C)C)cs1 + O=[N+]([O-])C1C[CH]OCO1", "bond_dissociation_enthalpy_kj_per_mol": 372.3}
{"bond": "N-H", "radicals_formed": "C#Cc1nc([N]C(C)(C)CC2CC([N+](=O)[O-])OCO2)cs1 + [H]", "bond_dissociation_enthalpy_kj_per_mol": 368.5}
{"bond": "C-C", "radicals_formed": "C#Cc1nc(N[C](C)C)cs1 + [CH2]C1CC([N+](=O)[O-])OCO1", "bond_dissociation_enthalpy_kj_per_mol": 347.3}
{"bond": "C-C", "radicals_formed": "C#Cc1nc(N[C](C)CC2CC([N+](=O)[O-])OCO2)cs1 + [CH3]", "bond_dissociation_enthalpy_kj_per_mol": 336.6}
{"bond": "C-N", "radicals_formed": "C#Cc1nc([NH])cs1 + C[C](C)CC1CC([N+](=O)[O-])OCO1", "bond_dissociation_enthalpy_kj_per_mol": 295.7}

C#Cc1nc(O)n[nH]1

{"bond": "C-C", "radicals_formed": "[C]#C + Oc1n[c][nH]n1", "bond_dissociation_enthalpy_kj_per_mol": 601.9}
{"bond": "C-H", "radicals_formed": "[C]#Cc1nc(O)n[nH]1 + [H]", "bond_dissociation_enthalpy_kj_per_mol": 549.2}
{"bond": "C-O", "radicals_formed": "C#Cc1n[c]n[nH]1 + [OH]", "bond_dissociation_enthalpy_kj_per_mol": 504.8}
{"bond": "N-H", "radicals_formed": "C#CC1=NC(O)=N[N]1 + [H]", "bond_dissociation_enthalpy_kj_per_mol": 407.0}
{"bond": "O-H", "radicals_formed": "C#Cc1nc([O])n[nH]1 + [H]", "bond_dissociation_enthalpy_kj_per_mol": 381.6}

C#Cc1nc(SC(N)S)c(NC(C)=O)cc1Cl

{"bond": "C-C", "radicals_formed": "[C]#C + CC(=O)Nc1cc(Cl)[c]nc1SC(N)S", "bond_dissociation_enthalpy_kj_per_mol": 567.0}
{"bond": "C-H", "radicals_formed": "[C]#Cc1nc(SC(N)S)c(NC(C)=O)cc1Cl + [H]", "bond_dissociation_enthalpy_kj_per_mol": 548.9}
{"bond": "C-H", "radicals_formed": "C#Cc1nc(SC(N)S)c(NC(C)=O)[c]c1Cl + [H]", "bond_dissociation_enthalpy_kj_per_mol": 477.9}
{"bond": "C-N", "radicals_formed": "C#Cc1nc(SC(N)S)[c]cc1Cl + CC([NH])=O", "bond_dissociation_enthalpy_kj_per_mol": 470.7}
{"bond": "N-H", "radicals_formed": "C#Cc1nc(SC([NH])S)c(NC(C)=O)cc1Cl + [H]", "bond_dissociation_enthalpy_kj_per_mol": 424.8}
{"bond": "C-H", "radicals_formed": "C#Cc1nc(SC(N)S)c(NC([CH2])=O)cc1Cl + [H]", "bond_dissociation_enthalpy_kj_per_mol": 412.3}
{"bond": "C-Cl", "radicals_formed": "C#Cc1[c]cc(NC(C)=O)c(SC(N)S)n1 + [Cl]", "bond_dissociation_enthalpy_kj_per_mol": 403.3}
{"bond": "N-H", "radicals_formed": "C#Cc1nc(SC(N)S)c([N]C(C)=O)cc1Cl + [H]", "bond_dissociation_enthalpy_kj_per_mol": 398.9}
{"bond": "C-C", "radicals_formed": "C#Cc1nc(SC(N)S)c(N[C]=O)cc1Cl + [CH3]", "bond_dissociation_enthalpy_kj_per_mol": 375.4}
{"bond": "C-H", "radicals_formed": "C#Cc1nc(S[C](N)S)c(NC(C)=O)cc1Cl + [H]", "bond_dissociation_enthalpy_kj_per_mol": 363.4}
{"bond": "S-H", "radicals_formed": "C#Cc1nc(SC(N)[S])c(NC(C)=O)cc1Cl + [H]", "bond_dissociation_enthalpy_kj_per_mol": 356.8}
{"bond": "C-S", "radicals_formed": "C#Cc1n[c]c(NC(C)=O)cc1Cl + NC([S])S", "bond_dissociation_enthalpy_kj_per_mol": 352.1}
{"bond": "C-N", "radicals_formed": "C#Cc1nc(SC(N)S)c([NH])cc1Cl + C[C]=O", "bond_dissociation_enthalpy_kj_per_mol": 342.4}
{"bond": "C-N", "radicals_formed": "C#Cc1nc(S[CH]S)c(NC(C)=O)cc1Cl + [NH2]", "bond_dissociation_enthalpy_kj_per_mol": 336.3}
{"bond": "C-S", "radicals_formed": "C#Cc1nc(S[CH]N)c(NC(C)=O)cc1Cl + [SH]", "bond_dissociation_enthalpy_kj_per_mol": 279.5}
{"bond": "C-S", "radicals_formed": "C#Cc1nc([S])c(NC(C)=O)cc1Cl + N[CH]S", "bond_dissociation_enthalpy_kj_per_mol": 251.2}